**Calculated reaction enthalpies from bond strengths (isolated molecules, 298.15 K, bond dissociation enthalpies in kJ/mol, ±2 kJ/mol)**

C=C(C)N(C#N)C(=O)O + methane (C) -> acetonitrile (CC#N) + C=C(C)NC(=O)O; broken C-N in C=C(C)N(C#N)C(=O)O 415, C-H in methane (C) 438; formed C-C in acetonitrile (CC#N) 512, N-H in C=C(C)NC(=O)O 406; ΔH 853 - 918 = -65 kJ/mol

NC(=O)CC=CF + hydrogen peroxide (OO) -> NC(=O)O + OCC=CF; broken C-C in NC(=O)CC=CF 303, O-O in hydrogen peroxide (OO) 210; formed C-O in NC(=O)O 457, C-O in OCC=CF 330; ΔH 513 - 787 = -274 kJ/mol